# Calculated isomers (isolated molecules, 298.15 K)

## C9H14 (±1.7 kJ/mol)

| isomer | relative enthalpy (kJ/mol) |
| --- | --- |
| C=CC/C=C(/C)CC=C | 0 |
| C=C(C)/C(C)=C/C1CC1 | 3 |
| CC#C/C=C(\C)C(C)C | 4 |
| C=C(C)/C=C(/C)C1CC1 | 6 |
| C=C(C)CC#CC(C)C | 25 |
| C=CC/C=C(/C)C1CC1 | 26 |
| C=CCCC#CC(C)C | 39 |
| C#C[C@H](C)CCC1CC1 | 76 |

## C16H19N (±3 kJ/mol)

| isomer | relative enthalpy (kJ/mol) |
| --- | --- |
| CC(C)CNc1cccc(-c2ccccc2)c1 | 0 |
| Cc1ccc(-c2cccnc2C(C)(C)C)cc1 | 4 |
| Cc1ccc(-c2ncccc2C(C)(C)C)cc1 | 15 |
| CCCNc1cccc(Cc2ccccc2)c1 | 15 |
| CC(C)(C)c1ncccc1Cc1ccccc1 | 18 |
| CC(C)(C)c1ccc2ccc(C3CC3)cc2n1 | 45 |

## C13H17N (±1 kJ/mol)

| isomer | relative enthalpy (kJ/mol) |
| --- | --- |
| C=C[C@H]1CCC[C@@H](c2ccccc2)N1 | 0 |
| C=C[C@H]1CCC[C@H](c2ccccc2)N1 | 10 |

## C13H20N4O5 (±1.3 kJ/mol)

| isomer | relative enthalpy (kJ/mol) |
| --- | --- |
| C[C@](O)(c1nnc[nH]1)[C@@](O)(OC/C=C/[N+](=O)[O-])C1CCCC1 | 0 |
| C[C@](O)(c1nnc[nH]1)[C@](O)(OC/C=C/[N+](=O)[O-])C1CCCC1 | 1 |
| C[C@](O)(c1nnc[nH]1)[C@@](O)(OC/C=C\[N+](=O)[O-])C1CCCC1 | 9 |
| C[C@](O)(c1nnc[nH]1)[C@](O)(OC/C=C\[N+](=O)[O-])C1CCCC1 | 12 |

## C4H7BrN2O3 (±1.9 kJ/mol)

| isomer | relative enthalpy (kJ/mol) |
| --- | --- |
| O=C(O)CNC(=O)NCBr | 0 |
| N[C@H](C(=O)O)C(=O)NCBr | 12 |
| NC(=O)CC[C@H](Br)[N+](=O)[O-] | 315 |
| O=[N+]([O-])[C@]1(O)NCC[C@@H]1Br | 364 |

## C15H16BrF2NO5 (±1.4 kJ/mol)

| isomer | relative enthalpy (kJ/mol) |
| --- | --- |
| C#C[C@H]1[C@H](OC)C[C@H](/C=C/C(=C/C(C)=O)[N+](=O)[O-])O[C@]1(Br)C(F)F | 0 |
| C#C[C@H]1[C@H](OC)C[C@@H](/C=C/C(=C\C(C)=O)[N+](=O)[O-])O[C@]1(Br)C(F)F | 18 |
| C#C[C@H]1[C@H](OC)C[C@H](/C=C/C(=C\C(C)=O)[N+](=O)[O-])O[C@@]1(Br)C(F)F | 21 |
| C#C[C@H]1[C@H](OC)C[C@H](/C=C\C(=C\C(C)=O)[N+](=O)[O-])O[C@@]1(Br)C(F)F | 34 |

## C11H19N7O2 (±4 kJ/mol)

| isomer | relative enthalpy (kJ/mol) |
| --- | --- |
| CN(C)[C@H]1[C@@H](N)CN(C(=O)Nc2ccn[nH]2)[C@H]1/C=N/O | 0 |
| CC(C)(C)CC(C)(C)n1nnc([C@H](O)c2nnon2)n1 | 154 |

## C17H25FN2OS (±1.3 kJ/mol)

| isomer | relative enthalpy (kJ/mol) |
| --- | --- |
| C#CC[C@H]1CC[C@](C)(NC)[C@@H](C(=O)N[C@@]2(F)CC[C@H]3S[C@H]32)C1 | 0 |
| C#CC[C@H]1CC[C@@](C)(NC)[C@H](C(=O)N[C@]2(F)CC[C@@H]3S[C@@H]32)C1 | 4 |
| C#CC[C@H]1CC[C@](C)(NC)[C@@H](C(=O)N[C@@]2(F)CC[C@@H]3S[C@@H]32)C1 | 12 |